**Conformers of CC(C)(C)c1ncc2cnnc(C(=O)Nc3ccncn3)c2n1, calculated (gas phase, atoms numbered as in the SMILES, hydrogens last, ±0.4 kJ/mol)**

conformer: shape | relative energy (kJ/mol)
1: C1-C2-C5-N6 -58°; N11-C12-C13-O14 -154°; C12-C13-N15-C16 -177°; C13-N15-C16-C17 -5° | 0.00
2: C1-C2-C5-N6 -62°; N11-C12-C13-O14 3°; C12-C13-N15-C16 -180°; C13-N15-C16-C17 0°; hydrogen bond N15-H···N23 1.88 Å | 0.44
3: C1-C2-C5-N6 3°; N11-C12-C13-O14 157°; C12-C13-N15-C16 178°; C13-N15-C16-C17 7° | 3.03